**Computed bonds broken and formed (isolated molecules, 298.15 K, bond dissociation enthalpies in kcal/mol, ±0.5 kcal/mol)**

NCCC(C=O)=NO + hydrogen, [H][H] -> NCCC=NO + formaldehyde, C=O: ΔH 2.9 kcal/mol
  broken: C-C in NCCC(C=O)=NO 90.4, H-H in hydrogen, [H][H] 104.1
  formed: C-H in NCCC=NO 103.5, C-H in formaldehyde, C=O 88.1

COC(=O)CNc1cccc(C(F)(F)F)c1 + methane, C -> CC(=O)CNc1cccc(C(F)(F)F)c1 + methanol, CO: ΔH 14.7 kcal/mol
  broken: C-O in COC(=O)CNc1cccc(C(F)(F)F)c1 102.4, C-H in methane, C 104.7
  formed: C-C in CC(=O)CNc1cccc(C(F)(F)F)c1 87.7, O-H in methanol, CO 104.7

C=Cc1ccncc1O + water, O -> hydrogen peroxide, OO + C=Cc1ccncc1: ΔH 66.3 kcal/mol
  broken: O-C in C=Cc1ccncc1O 110.5, O-H in water, O 118.6
  formed: O-O in hydrogen peroxide, OO 50.1, C-H in C=Cc1ccncc1 112.7